## Calculated conformers of COC(=O)[C@@H]1NCO[C@@H]2[C@H](CO)CN[C@@H](C(C)(C)C)[C@@H]21 (gas phase, atoms numbered as in the SMILES, hydrogens last, ±0.1 kcal/mol)

conformer	shape	energy above the lowest (kcal/mol)
1	C1-O2-C3-O4 1°; O2-C3-C5-N6 -145°; C9-C10-C11-O12 64°; C10-C11-O12-H32 69°; N14-C15-C16-C17 71°	0.00
2	C1-O2-C3-O4 2°; O2-C3-C5-N6 35°; C9-C10-C11-O12 -68°; C10-C11-O12-H32 43°; N14-C15-C16-C17 72°; hydrogen bond O12-H···O8 1.98 Å	0.04
3	C1-O2-C3-O4 1°; O2-C3-C5-N6 -146°; C9-C10-C11-O12 176°; C10-C11-O12-H32 174°; N14-C15-C16-C17 72°	0.61
4	C1-O2-C3-O4 2°; O2-C3-C5-N6 36°; C9-C10-C11-O12 176°; C10-C11-O12-H32 72°; N14-C15-C16-C17 72°	2.45
5	C1-O2-C3-O4 2°; O2-C3-C5-N6 167°; C9-C10-C11-O12 -74°; C10-C11-O12-H32 50°; N14-C15-C16-C17 -56°; C3 on C5 equatorial; C10 on C9 equatorial; C15 on C20 axial; O8 on C9 axial; C11 on C10 equatorial; C16 on C15 equatorial; C5 on C20 equatorial; hydrogen bond O12-H···O8 1.98 Å	2.71